## Isomers, computed (gas phase, 298.15 K)

### C7H13FO2 (±0.5 kcal/mol)

isomer: enthalpy above the lowest of these (kcal/mol)
CO[C@](O)(CF)C1CCC1: 42.3
CO[C@](O)(CCF)C1CC1: 40.3
CC(=O)C[C@H](CO)CCF: 19.4
COC(=O)CCCCCF: 11.1
CC(C)(C)CC(=O)OCF: 3.5
CC(C)C[C@H](CF)C(=O)O: 0.0

### C5H9BO4 (±0.2 kcal/mol)

OB(O)/C=C(/O)C[C@H]1CO1: 4.8
OB(O)/C=C(\O)C[C@H]1CO1: 0.0